# Computed geometry (isolated molecules, Å, at the energy minimum)

## CC#CC/C(=N/CC1CC1)OC, C10H15NO

27
CC#CC/C(=N/CC1CC1)OC
C 0.4539 -1.5853 0.7422
H -2.6539 -2.3640 4.0866
H 0.8542 0.8288 -2.5139
C 0.2365 -0.6460 -0.4198
C 0.5765 1.3370 -1.5857
C -1.1324 -2.3315 -1.4483
H 1.2917 -1.1797 1.3036
C -1.7025 -1.7581 2.3074
H 1.4908 4.3385 -0.0457
N 0.8385 0.4649 -0.4502
H 3.4451 3.3173 -1.2778
H 0.7398 -2.5765 0.3853
H 1.1721 2.7153 0.7365
H -0.3318 -3.0416 -1.6540
C 2.7089 2.6535 -0.8510
C -0.7246 -1.6923 1.6050
H 3.0849 1.7177 -0.4663
H -3.2228 -0.8297 3.4303
H -0.4953 1.5458 -1.6541
H 1.1757 3.3114 -2.2864
H -1.6400 -2.5981 -0.5238
O -0.6311 -0.9989 -1.4041
C 1.3398 2.6315 -1.4609
C -2.8807 -1.8285 3.1669
H -3.6961 -2.3458 2.6648
C 1.5430 3.2628 -0.1167
H -1.8405 -2.3484 -2.2698

Rotational constants (GHz): 1.465, 0.432, 0.371

## CC#CC/C(=N/CN)OC, C7H12N2O

22
CC#CC/C(=N/CN)OC
H 2.2501 0.4983 -1.7342
O 0.8182 1.2082 -0.4035
C 0.6226 -2.4312 1.0775
H 0.5702 -1.1213 -1.8553
H 2.8149 1.4063 -0.3228
C -0.2885 0.4776 -0.7014
H 1.2352 -2.5667 3.0878
H 2.2616 -0.2700 -0.1236
C 1.0166 -3.2170 2.2429
H -1.1396 2.5780 0.6739
C -1.5226 2.4227 -0.3359
H -0.8918 3.0029 -1.0111
H -3.2379 2.7933 -1.3333
H -1.1132 -1.3163 -1.3822
N -1.4383 1.0035 -0.6748
H -3.4627 2.4083 0.2197
H 0.2171 -3.8949 2.5350
C -0.1373 -0.9869 -1.0353
H 1.9039 -3.8095 2.0290
N -2.8691 2.9412 -0.4026
C 0.2841 -1.7864 0.1164
C 2.1066 0.6600 -0.6661

Rotational constants (GHz): 2.120, 0.617, 0.541

## CC#CC/C(=N\CN)OC, C7H12N2O

22
CC#CC/C(=N\CN)OC
H 0.2618 -0.9178 -1.7319
H 0.4862 1.3748 -1.2817
O 0.6226 -1.2040 2.1077
H 2.2863 0.0028 2.3829
H -3.7782 2.0436 -1.2720
H 2.1043 1.3100 -1.4368
H 2.0112 -1.0133 -1.9211
C 1.9492 -1.0092 2.5940
C -1.6190 -0.0410 -0.1168
C -2.7126 2.1827 -1.1009
C 1.2113 -0.5034 -1.3876
H -1.0461 -2.0458 -0.3478
N 1.4408 -0.7222 0.0375
C -0.9884 -1.2549 0.4009
H 1.8927 -1.1832 3.6630
H 2.6342 -1.7099 2.1223
C 0.4645 -1.0303 0.7797
H -2.2476 2.4470 -2.0492
H -1.5133 -1.6033 1.2876
H -2.5848 3.0159 -0.4127
C -2.1148 0.9662 -0.5578
N 1.2394 0.8953 -1.7593

Rotational constants (GHz): 1.791, 0.821, 0.651